Proton affinities (calculated, isolated molecules, 298.15 K, machine-learned potential, ±1.9 kJ/mol)

CN(C)CSCO:

ion formed	atom	proton affinity (kJ/mol)
C[NH+](C)CSCO	N	960

COC(=O)CSCBr:

ion formed	atom	proton affinity (kJ/mol)
COC(=[OH+])CSCBr	O	843
COC(=O)C[SH+]CBr	S	810
C[OH+]C(=O)CSCBr	O	768

COC(=O)CSCCN:

ion formed	atom	proton affinity (kJ/mol)
COC(=O)CSCC[NH3+]	N	976
COC(=O)C[SH+]CCN	S	878